# Electron affinities of radicals (computed, gas phase, 298.15 K, machine-learned potential, ±2 kJ/mol)

radical	anion	electron affinity (kJ/mol)
[NH]CCC(F)C1CC1	[NH-]CCC(F)C1CC1	105
COOC(=O)[CH]c1ccc(C)cc1	COOC(=O)[CH-]c1ccc(C)cc1	203
[NH]N=CC(F)(F)F	[NH-]N=CC(F)(F)F	216
[NH]C(=N)Cc1cccs1	N=C([NH-])Cc1cccs1	226
[CH2]C(=O)Oc1cccc(S(=O)(=O)NC)c1	[CH2-]C(=O)Oc1cccc(S(=O)(=O)NC)c1	253
[C]#Cc1ccc(-c2ccc(OC)cc2)s1	[C-]#Cc1ccc(-c2ccc(OC)cc2)s1	296
C[N]S(=O)(=O)c1cccc(OC(C)=O)c1	C[N-]S(=O)(=O)c1cccc(OC(C)=O)c1	308
[C]#Cc1cccc(C(F)(F)F)c1	[C-]#Cc1cccc(C(F)(F)F)c1	340